# Conformers of C[C@@H](C(=O)O)C(F)(F)F, computed (isolated molecules, atoms numbered as in the SMILES, hydrogens last, ±0.004 eV)

conformer  shape                                                   ΔE (eV)
1          C1-C2-C3-O4 39°; C2-C3-O5-H14 -179°; C1-C2-C6-F7 -177°  0.000
2          C1-C2-C3-O4 -112°; C2-C3-O5-H14 -180°; C1-C2-C6-F7 69°  0.015
3          C1-C2-C3-O4 -4°; C2-C3-O5-H14 -7°; C1-C2-C6-F7 54°      0.156
4          C1-C2-C3-O4 98°; C2-C3-O5-H14 -5°; C1-C2-C6-F7 -55°     0.277